Calculated effects of one substituent (isolated molecules, 298.15 K, ±2 kJ/mol)

Bond dissociation enthalpy

substituent	molecule	product	bond dissociation enthalpy (kJ/mol)
methylthio	CSC(C)Cc1ccccc1	CSC(C)[CH]c1ccccc1 + [H]	364
amino	CC(N)Cc1ccccc1	CC(N)[CH]c1ccccc1 + [H]	378
dimethylamino	CC(Cc1ccccc1)N(C)C	CC([CH]c1ccccc1)N(C)C + [H]	370
fluoro	CC(F)Cc1ccccc1	CC(F)[CH]c1ccccc1 + [H]	377
aminomethyl	CC(CN)Cc1ccccc1	CC([CH]c1ccccc1)CN + [H]	368
carboxy	CC(Cc1ccccc1)C(=O)O	CC([CH]c1ccccc1)C(=O)O + [H]	374
dimethoxyphosphoryloxy	COP(=O)(OC)OC(C)Cc1ccccc1	COP(=O)(OC)OC(C)[CH]c1ccccc1 + [H]	379
cyano	CC(C#N)Cc1ccccc1	CC(C#N)[CH]c1ccccc1 + [H]	376
vinyl	C=CC(C)Cc1ccccc1	C=CC(C)[CH]c1ccccc1 + [H]	372
hydroxymethyl	CC(CO)Cc1ccccc1	CC([CH]c1ccccc1)CO + [H]	367
ethyl	CCC(C)Cc1ccccc1	CCC(C)[CH]c1ccccc1 + [H]	370
cyclopropyl	CC(Cc1ccccc1)C1CC1	CC([CH]c1ccccc1)C1CC1 + [H]	373

Proton affinity

substituent	molecule	product	proton affinity (kJ/mol)
H	OCc1nccs1	OCc1[nH+]ccs1	926
bromo	OCc1nc(Br)cs1	OCc1[nH+]c(Br)cs1	907
methoxy	COc1csc(CO)n1	COc1csc(CO)[nH+]1	935
dimethylamino	CN(C)c1csc(CO)n1	CN(C)c1csc(CO)[nH+]1	945
vinyl	C=Cc1csc(CO)n1	C=Cc1csc(CO)[nH+]1	932
methyl	Cc1csc(CO)n1	Cc1csc(CO)[nH+]1	939
nitro	O=[N+]([O-])c1csc(CO)n1	O=[N+]([O-])c1csc(CO)[nH+]1	871
ethyl	CCc1csc(CO)n1	CCc1csc(CO)[nH+]1	942
trifluoromethyl	OCc1nc(C(F)(F)F)cs1	OCc1[nH+]c(C(F)(F)F)cs1	886
chloro	OCc1nc(Cl)cs1	OCc1[nH+]c(Cl)cs1	903
cyano	N#Cc1csc(CO)n1	N#Cc1csc(CO)[nH+]1	874
hydroxymethyl	OCc1csc(CO)n1	OCc1csc(CO)[nH+]1	942

substituent	molecule	product	proton affinity (kJ/mol)
chloro	C#Cc1ccnc(Cl)n1	C#Cc1cc[nH+]c(Cl)n1	877
methoxycarbonyl	C#Cc1ccnc(C(=O)OC)n1	C#Cc1cc[nH+]c(C(=O)OC)n1	919
trifluoromethyl	C#Cc1ccnc(C(F)(F)F)n1	C#Cc1cc[nH+]c(C(F)(F)F)n1	861
H	C#Cc1ccncn1	C#Cc1cc[nH+]cn1	893
mercapto	C#Cc1ccnc(S)n1	C#Cc1cc[nH+]c(S)n1	897
ethyl	C#Cc1ccnc(CC)n1	C#Cc1cc[nH+]c(CC)n1	920
methylthio	C#Cc1ccnc(SC)n1	C#Cc1cc[nH+]c(SC)n1	918
ethynyl	C#Cc1ccnc(C#C)n1	C#Cc1cc[nH+]c(C#C)n1	901
acetoxy	C#Cc1ccnc(OC(C)=O)n1	C#Cc1cc[nH+]c(OC(C)=O)n1	916
cyclopropyl	C#Cc1ccnc(C2CC2)n1	C#Cc1cc[nH+]c(C2CC2)n1	917
benzyl	C#Cc1ccnc(Cc2ccccc2)n1	C#Cc1cc[nH+]c(Cc2ccccc2)n1	940
vinyl	C#Cc1ccnc(C=C)n1	C#Cc1cc[nH+]c(C=C)n1	917